Geometry (computed, gas phase, Å, at the energy minimum):

13
C5H5ClF2
C -2.19 -1.53 -0.04
H 0.05 -0.71 1.09
C -1.36 -0.60 -0.52
H -1.95 -2.01 0.90
C 0.74 0.72 -0.28
Cl -1.72 0.18 -2.03
F 1.97 2.37 0.82
H -3.09 -1.81 -0.56
F 3.07 0.82 -0.25
C 1.96 1.05 0.50
H 2.05 0.47 1.42
C -0.13 -0.20 0.15
H 0.59 1.25 -1.21

Structure: C=C(Cl)/C=C/C(F)F